# Calculated bond dissociation enthalpies (isolated molecules, 298.15 K, machine-learned potential, ±2 kJ/mol)

## c1ccc2c(c1)CN2

bond: radicals formed; bond dissociation enthalpy (kJ/mol)
C-H: [c]1ccc2c(c1)CN2 + [H]; 472.3
C-H: [c]1ccc2c(c1)NC2 + [H]; 469.3
C-H: [c]1cccc2c1NC2 + [H]; 475.5
C-H: [c]1cccc2c1CN2 + [H]; 471.5
C-H: [CH]1Nc2ccccc21 + [H]; 387.0
N-H: c1ccc2c(c1)C[N]2 + [H]; 367.6

## c1ccc2c(c1)NCO2

C-H: [c]1ccc2c(c1)NCO2 + [H]; 474.4
C-H: [c]1ccc2c(c1)OCN2 + [H]; 472.7
C-H: [c]1cccc2c1OCN2 + [H]; 480.1
C-H: [c]1cccc2c1NCO2 + [H]; 477.2
N-H: c1ccc2c(c1)[N]CO2 + [H]; 320.2
C-H: [CH]1Nc2ccccc2O1 + [H]; 374.6

## c1ccc2cscc2c1

C-H: [c]1ccc2cscc2c1 + [H]; 471.5
C-H: [c]1cccc2cscc12 + [H]; 473.3
C-H: [c]1scc2ccccc12 + [H]; 495.9

## c1ccc2nocc2c1

C-H: [c]1ccc2nocc2c1 + [H]; 474.2
C-H: [c]1ccc2conc2c1 + [H]; 471.8
C-H: [c]1cccc2conc12 + [H]; 481.0
C-H: [c]1onc2ccccc12 + [H]; 496.9
C-H: [c]1cccc2nocc12 + [H]; 474.6

## c1ccc2nonc2c1

C-H: [c]1ccc2nonc2c1 + [H]; 474.1
C-H: [c]1cccc2nonc12 + [H]; 482.5

## c1ccc2nsnc2c1

C-H: [c]1ccc2nsnc2c1 + [H]; 472.8
C-H: [c]1cccc2nsnc12 + [H]; 480.3